## Calculated geometry (isolated molecules, Å, at the energy minimum)

19
C6H6N6O
C -0.042 0.458 0.731
H -2.471 -2.557 1.414
C 1.249 2.130 -0.234
C -1.772 -2.883 0.648
H 2.391 3.261 -1.607
H -1.132 -0.768 1.862
N 1.658 1.486 -2.335
C 0.620 0.890 -0.422
H -2.303 -3.399 -0.145
C 0.923 0.547 -1.776
N -0.761 -0.704 0.926
N 1.257 2.876 0.877
O -0.610 -1.732 -1.099
H 0.631 -0.326 -2.325
N -0.026 1.212 1.838
C -1.004 -1.737 0.045
N 1.852 2.442 -1.396
N 0.605 2.382 1.898
H -1.064 -3.577 1.100

Structure: CC(=O)Nc1nnnc2[nH]ncc12